## Calculated bonds broken and formed (isolated molecules, 298.15 K, bond dissociation enthalpies in kcal/mol, ±0.6 kcal/mol)

CCc1cc2cccc(C(C)C)c2[nH]1 + O -> CC(C)O + CCc1cc2ccccc2[nH]1; broken C-C in CCc1cc2cccc(C(C)C)c2[nH]1 101.3, O-H in O 118.6; formed C-O in CC(C)O 95.4, C-H in CCc1cc2ccccc2[nH]1 113.1; ΔH 219.9 - 208.5 = 11.4 kcal/mol